Interaction energies of [C-]#[N+]CCC and CSC, C···S, computed (gas phase, molecules kept rigid in the shapes that they have in contact, zero with the same shapes far apart, ±0.004 eV):

| distance (Å) | energy (eV) |
| --- | --- |
| 3.32 | -0.115 |
| 3.52 | -0.191 |
| 3.72 | -0.208 |
| 3.92 | -0.198 |
| 4.12 | -0.176 |
| 4.42 | -0.139 |
| 4.72 | -0.107 |
| 5.22 | -0.069 |
| 5.72 | -0.045 |
| 6.72 | -0.022 |
| 7.72 | -0.012 |
| 9.72 | -0.005 |